A distorted molecule: computed positions (Å) and forces (kcal/mol/Å, ±0.2); atoms in the order of the SMILES, hydrogens last

# CCc1cccc(/C=C/COC)c1

Energy above the relaxed shape: 34.8 kcal/mol

atom x y z Fx Fy Fz
C1 -2.232 3.255 0.753 -45.1 -36.7 -58.9
C2 -1.184 3.137 -0.409 -6.2 43.2 69.9
C3 -1.035 1.806 -0.903 -112.1 -12.1 -124.6
C4 -1.989 1.380 -2.041 76.7 -2.7 70.0
C5 -1.834 0.108 -2.550 -2.1 -1.0 22.3
C6 -0.905 -0.801 -1.991 24.5 25.5 16.9
C7 0.006 -0.368 -0.951 -55.9 -29.7 -81.1
C8 0.983 -1.319 -0.537 35.6 6.3 52.5
C9 1.918 -1.119 0.433 -23.4 -74.1 -55.2
C10 2.860 -2.228 0.841 45.6 21.5 -29.6
O11 2.844 -2.448 2.214 -17.6 -20.3 14.2
C12 1.622 -3.138 2.584 34.9 52.6 59.8
C13 -0.121 0.951 -0.541 82.3 -33.5 83.8
H14 -2.341 4.200 1.203 4.6 30.7 5.2
H15 -2.017 2.549 1.518 6.6 -15.9 14.4
H16 -3.271 2.965 0.329 34.8 10.0 17.0
H17 -1.403 3.871 -1.157 -1.4 6.6 -12.3
H18 -0.263 3.396 0.096 12.6 10.0 -5.2
H19 -2.639 2.145 -2.356 -21.8 9.5 -15.1
H20 -2.499 -0.277 -3.290 -6.5 0.3 -14.0
H21 -0.815 -1.785 -2.456 0.7 5.1 9.8
H22 0.939 -2.311 -0.910 -6.2 -14.8 -15.7
H23 1.965 -0.205 0.872 12.3 55.5 34.8
H24 2.684 -3.195 0.290 -1.0 22.4 5.5
H25 3.944 -1.868 0.571 -41.5 -18.6 13.1
H26 0.785 -2.487 2.422 -13.3 7.0 -4.1
H27 1.497 -4.017 2.049 -1.6 -42.3 -21.5
H28 1.717 -3.294 3.698 -3.8 -3.6 -30.9
H29 0.561 1.246 0.302 -11.8 -0.9 -20.7